Geometry of c1cc(Oc2c[nH]c(CN[C@H]3CNC[C@H]4CCCC[C@H]43)n2)ccn1, C18H25N5O (calculated, isolated molecules, Å, at the energy minimum)

49
c1cc(Oc2c[nH]c(CN[C@H]3CNC[C@H]4CCCC[C@H]43)n2)ccn1 C18H25N5O
H 3.245 -4.146 2.673
H 3.501 -3.381 0.228
C -4.385 5.593 -1.059
H -5.175 3.135 -3.831
C 2.322 -0.995 1.189
H 2.863 -0.886 0.249
H 0.374 4.175 -1.338
O -2.386 4.513 -0.495
C 0.554 -2.019 -0.345
H -1.836 -0.507 -0.114
C 2.652 -2.211 3.371
N -5.803 4.823 -2.845
C 2.580 -3.985 0.258
H -0.598 -0.131 1.074
C -0.954 1.404 -0.330
C -3.499 4.547 -1.284
H 2.417 -4.389 -1.736
H 2.869 -5.014 0.477
H -4.191 6.311 -0.277
H 3.309 -2.346 4.231
C 1.489 -2.613 -1.391
H 3.678 -0.400 2.770
C 3.306 -1.323 2.324
H -6.218 6.485 -1.708
C -1.583 3.413 -0.575
H -0.335 -2.664 -0.303
H -0.085 -0.693 -1.735
H 4.178 -1.848 1.925
N -2.008 2.178 -0.182
C -0.276 3.404 -0.970
C 1.666 -3.469 1.362
H 2.358 -1.949 -1.508
H 0.429 -1.800 1.781
C 2.319 -3.570 2.758
N 1.858 -3.967 -1.008
H 0.781 -4.109 1.335
C 1.203 -2.039 1.046
H 1.670 -4.131 3.431
C -5.510 5.681 -1.862
H 1.858 -0.025 1.377
H -3.123 2.802 -2.496
N 0.211 -0.660 -0.765
H 1.744 -1.730 3.745
C -4.935 3.829 -3.036
C -3.774 3.637 -2.294
H 1.007 1.672 -0.983
H 0.973 -2.651 -2.352
N 0.113 2.094 -0.797
C -0.853 -0.043 0.017

Rotational constants (GHz): 0.685, 0.079, 0.075